Effects of one substituent (calculated, gas phase)

**Length of the C#C bond**

substituent: molecule, length of the C#C bond (Å)
carboxymethyl: O=CCC#CCC(=O)O, 1.205
H: C#CCC=O, 1.204
chloromethyl: O=CCC#CCCl, 1.205
2-oxopropyl: CC(=O)CC#CCC=O, 1.206
cyanomethyl: N#CCC#CCC=O, 1.204
2-furyl: O=CCC#Cc1ccco1, 1.208
aminomethyl: NCC#CCC=O, 1.207
methyl: CC#CCC=O, 1.206

**Length of the C-C bond**

substituent: molecule, length of the C-C bond (Å)
4-aminophenyl: NC=C=CCc1ccc(N)cc1, 1.510
methoxy: COCC=C=CN, 1.507
carbamoyl: NC=C=CCC(N)=O, 1.515
amino: NC=C=CCN, 1.514
2-hydroxyethyl: NC=C=CCCCO, 1.507
H: CC=C=CN, 1.502

**Length of the C=O bond**

substituent: molecule, length of the C=O bond (Å)
vinyl: C=CCOC(=O)CO[N+](=O)[O-], 1.200
formyl: O=CCOC(=O)CO[N+](=O)[O-], 1.196
acetoxy: CC(=O)OCOC(=O)CO[N+](=O)[O-], 1.198
benzyl: O=C(CO[N+](=O)[O-])OCCc1ccccc1, 1.202
ethynyl: C#CCOC(=O)CO[N+](=O)[O-], 1.196
isopropyl: CC(C)COC(=O)CO[N+](=O)[O-], 1.202
methoxycarbonyl: COC(=O)COC(=O)CO[N+](=O)[O-], 1.197
H: COC(=O)CO[N+](=O)[O-], 1.198